## Dissociation curves (calculated, isolated molecules, molecules kept rigid in the shapes that they have in contact, zero with the same shapes far apart, ±0.1 kcal/mol)

### O=C=NCC=O and ClC(Cl)Cl, C···Cl

| distance (Å) | interaction energy (kcal/mol) |
| --- | --- |
| 2.94 | -3.5 |
| 3.14 | -5.4 |
| 3.34 | -5.8 |
| 3.54 | -5.5 |
| 3.74 | -5.0 |
| 4.04 | -4.0 |
| 4.34 | -3.1 |
| 4.84 | -2.0 |
| 5.34 | -1.2 |
| 6.34 | -0.5 |
| 7.34 | -0.3 |
| 9.34 | -0.1 |

### C=C(O)CCC and O=c1cc[nH]c(=O)[nH]1, H···O

| distance (Å) | interaction energy (kcal/mol) |
| --- | --- |
| 1.43 | -5.4 |
| 1.63 | -11.6 |
| 1.83 | -13.0 |
| 2.03 | -12.2 |
| 2.23 | -10.6 |
| 2.53 | -8.1 |
| 2.83 | -6.0 |
| 3.33 | -3.5 |
| 3.83 | -2.1 |
| 4.83 | -0.8 |
| 5.83 | -0.4 |
| 7.83 | -0.1 |

### FCCC(Cl)Cl and c1ccccc1, Cl···C

| distance (Å) | interaction energy (kcal/mol) |
| --- | --- |
| 3.26 | -2.2 |
| 3.46 | -4.4 |
| 3.66 | -4.9 |
| 3.86 | -4.6 |
| 4.06 | -4.0 |
| 4.36 | -3.1 |
| 4.66 | -2.3 |
| 5.16 | -1.3 |
| 5.66 | -0.8 |
| 6.66 | -0.3 |
| 7.66 | -0.1 |
| 9.66 | 0.0 |

### O=C=CC(=O)O and O=c1cccc[nH]1, H···O

| distance (Å) | interaction energy (kcal/mol) |
| --- | --- |
| 1.19 | -4.6 |
| 1.39 | -20.2 |
| 1.59 | -23.4 |
| 1.79 | -21.8 |
| 1.99 | -18.6 |
| 2.29 | -13.9 |
| 2.59 | -10.1 |
| 3.09 | -6.0 |
| 3.59 | -3.7 |
| 4.59 | -1.6 |
| 5.59 | -0.8 |
| 7.59 | -0.3 |

### FC(F)C[SiH3] and C#N, Si···C

| distance (Å) | interaction energy (kcal/mol) |
| --- | --- |
| 3.65 | -2.4 |
| 3.85 | -3.2 |
| 4.05 | -3.4 |
| 4.25 | -3.3 |
| 4.45 | -3.0 |
| 4.75 | -2.5 |
| 5.05 | -2.0 |
| 5.55 | -1.4 |
| 6.05 | -1.0 |
| 7.05 | -0.6 |
| 8.05 | -0.3 |
| 10.05 | -0.2 |

### CBCC and Br, B···Br

| distance (Å) | interaction energy (kcal/mol) |
| --- | --- |
| 3.46 | -1.1 |
| 3.66 | -2.0 |
| 3.86 | -2.3 |
| 4.06 | -2.1 |
| 4.26 | -1.8 |
| 4.56 | -1.4 |
| 4.86 | -1.0 |
| 5.36 | -0.6 |
| 5.86 | -0.3 |
| 6.86 | -0.1 |
| 7.86 | -0.1 |
| 9.86 | 0.0 |